# Electron affinities of radicals (calculated, gas phase, 298.15 K, ±0.5 kcal/mol)

radical: anion | electron affinity (kcal/mol)
[O]C(=O)c1ccc2ccc(C=O)nc2c1: O=Cc1ccc2ccc(C(=O)[O-])cc2n1 | 91.7
[O]B(O)C1CCC1c1ccc([N+](=O)[O-])cc1: O=[N+]([O-])c1ccc(C2CCC2B([O-])O)cc1 | 79.3
CN(CC[NH])C(=O)C[SiH3]: CN(CC[NH-])C(=O)C[SiH3] | 31.9
CN(CCN)C(=O)[CH][SiH3]: CN(CCN)C(=O)[CH-][SiH3] | 51.5
CSC(C)C[S]: CSC(C)C[S-] | 52.0
C=C[C](S(C)=O)S(C)(=O)=O: C=C[C-](S(C)=O)S(C)(=O)=O | 63.1
[CH2]S(=O)(=O)C(C=C)S(C)=O: C=CC(S(C)=O)S([CH2-])(=O)=O | 63.7